**Geometry, computed (gas phase, Å, at the energy minimum)**

N#Cc1ccc(/C=C/OC[SiH3])cc1, C10H11NOSi

24
N#Cc1ccc(/C=C/OC[SiH3])cc1
C 2.083 0.777 2.514
C -2.109 -1.443 -1.966
C 1.158 0.085 1.752
H -2.325 -0.385 -2.146
C -1.102 -1.027 0.132
C 2.652 1.956 2.023
C 0.763 0.555 0.492
H -1.140 -1.305 1.176
H -3.536 -2.262 -4.133
C 1.355 1.729 0.011
H 0.754 -0.840 2.137
H 1.072 2.101 -0.964
H -3.137 -3.952 -2.458
C -0.228 -0.127 -0.342
H -1.143 -1.664 -2.430
N 4.390 3.247 3.447
H -0.256 0.159 -1.384
H 2.733 3.333 0.379
H 2.380 0.406 3.483
H -4.755 -2.208 -2.051
C 2.287 2.427 0.762
Si -3.466 -2.535 -2.684
C 3.614 2.670 2.810
O -2.044 -1.696 -0.563

Rotational constants (GHz): 4.005, 0.201, 0.193

N#Cc1ccc(/C=C\OC[SiH3])cc1, C10H11NOSi

24
N#Cc1ccc(/C=C\OC[SiH3])cc1
H 3.892 -0.851 -1.269
C -2.891 2.030 0.065
C -1.386 0.121 0.031
Si 3.807 -1.654 -0.037
H 3.925 -0.780 1.142
C -0.140 -2.080 0.051
C -2.678 0.663 0.096
H 2.075 -3.168 0.917
H -0.203 -3.161 0.086
H 2.052 -3.225 -0.849
H -3.525 -0.005 0.171
C -2.008 4.313 -0.072
H -2.175 -1.894 0.117
C -0.506 2.375 -0.102
H -3.892 2.432 0.116
C -1.800 2.895 -0.035
O 1.115 -1.574 -0.007
C -0.301 1.005 -0.069
H 4.877 -2.670 -0.022
C -1.252 -1.331 0.068
H 0.702 0.615 -0.124
N -2.178 5.458 -0.103
H 0.334 3.049 -0.182
C 2.155 -2.558 0.012

Rotational constants (GHz): 1.466, 0.282, 0.238

C#C[C@]1(C(=O)OC)C[C@H]2CC[C@H](C(C)C)[C@H]21, C14H20O2

36
C#C[C@]1(C(=O)OC)C[C@H]2CC[C@H](C(C)C)[C@H]21
O 0.290 2.326 1.727
C -2.118 1.257 0.544
H 2.477 -0.315 -2.611
C -1.961 0.253 -0.620
H 2.600 1.370 2.471
H -3.116 1.372 0.958
H -0.887 -1.513 0.340
H -0.752 -2.179 -1.999
H -1.694 2.235 0.327
C -1.833 -0.369 2.435
H 0.701 -2.897 -2.692
H 1.255 0.269 0.107
H 2.450 0.301 3.895
H -1.485 0.114 -2.717
H 0.246 1.995 -1.065
C 0.258 -1.961 -2.349
C -2.441 -1.031 3.239
H -2.963 -1.611 3.959
H 2.984 -1.945 -2.184
C 1.123 -1.340 -1.257
C 0.114 1.037 -1.569
O 0.787 0.401 2.765
H -2.843 -0.363 -0.780
C 0.026 1.180 1.987
H -1.861 1.752 -2.198
H 1.673 1.910 3.881
C -1.370 0.825 -1.900
C 2.517 -1.039 -1.797
C -0.799 -0.446 0.145
H 0.183 -1.299 -3.212
H 1.231 -2.080 -0.458
H 0.740 1.056 -2.461
C 0.502 -0.097 -0.597
C -1.152 0.418 1.419
C 1.955 1.046 3.284
H 3.161 -0.632 -1.017

Rotational constants (GHz): 0.707, 0.435, 0.367

C#C[C@]1(C(=O)OC)C[C@H]2CC[C@@H](C(C)C)[C@H]21, C14H20O2

36
C#C[C@]1(C(=O)OC)C[C@H]2CC[C@@H](C(C)C)[C@H]21
H 0.620 -1.680 -1.508
H 2.273 0.581 -0.058
O -2.105 -0.199 1.194
H 3.238 -1.291 1.204
C 1.188 -1.141 0.527
H 0.415 3.395 1.520
C -1.366 2.180 -0.250
C -2.079 0.633 -3.348
H 1.356 -2.990 -0.589
H 2.218 -2.639 1.704
H 1.776 1.197 2.246
C 1.249 0.365 0.282
H -2.423 -3.445 -0.488
C 0.365 0.956 -0.828
H 2.076 -1.083 2.517
C -1.212 0.751 -0.835
H 2.362 -1.680 -1.205
C 2.238 -1.560 1.552
C 1.387 -1.916 -0.772
H 0.774 0.766 -1.816
H -1.673 2.142 0.794
H -3.355 -2.359 0.584
H 0.210 -1.392 0.944
C -1.700 0.652 -2.204
H 0.372 3.178 -1.199
H 0.047 0.994 1.969
C -2.373 -2.596 0.183
C -1.788 -0.345 0.040
H -2.424 0.601 -4.352
H -1.691 -2.797 1.007
H 1.913 3.033 0.663
C 0.142 2.447 -0.428
H -2.043 2.817 -0.811
C 0.906 2.666 0.875
C 0.992 1.269 1.495
O -1.885 -1.510 -0.610

Rotational constants (GHz): 0.620, 0.558, 0.407

C#C[C@]1(C(=O)OC)C[C@H]2CC[C@@H](C(C)C)[C@@H]21, C14H20O2

36
C#C[C@]1(C(=O)OC)C[C@H]2CC[C@@H](C(C)C)[C@@H]21
H -4.031 -0.060 2.899
C 1.565 0.597 2.088
H 2.496 0.514 -2.335
C -3.097 -0.608 2.933
O -0.601 -1.343 2.700
H -0.649 0.370 -3.699
H -0.037 -1.888 -1.737
H -1.817 -0.904 -0.340
H -1.047 4.110 0.870
H -2.808 -0.820 3.959
H -1.004 -1.337 -3.962
C -1.763 -0.666 -1.403
C 0.715 -0.053 0.257
C -0.353 -0.859 -1.949
O -2.131 0.249 2.313
H 3.947 0.387 -0.455
C 0.626 0.073 -1.247
C -0.388 1.981 1.286
H 0.794 -1.111 0.531
H 2.234 -1.195 -2.053
H -2.081 0.371 -1.527
H -3.176 -1.543 2.384
H 0.670 -0.789 -3.869
H -2.477 -1.303 -1.926
C 2.020 0.610 0.608
C -0.898 -0.261 2.258
C -0.329 -0.646 -3.457
C 3.000 -0.120 -0.286
H 1.851 1.428 2.727
H 0.377 1.107 -1.507
H 3.209 -1.119 0.098
C -0.729 3.115 1.056
H 1.954 1.649 0.272
H 1.733 -0.358 2.580
C 0.086 0.629 1.532
C 2.140 -0.207 -1.601

Rotational constants (GHz): 0.692, 0.423, 0.348

C#C[C@]1(C(=O)OC)C[C@@H]2CC[C@H](C(C)C)[C@H]21, C14H20O2

36
C#C[C@]1(C(=O)OC)C[C@@H]2CC[C@H](C(C)C)[C@H]21
H -0.519 -0.509 3.797
C 0.359 2.247 -0.241
H -1.932 -3.418 -1.597
H -1.812 2.880 -1.597
H -0.922 -0.571 -2.357
H 0.855 -1.354 3.076
C -0.010 -0.726 2.859
C 1.637 1.363 1.796
O 0.104 2.082 -1.544
C -1.980 -2.633 -0.843
C 0.603 -0.125 0.675
H -2.003 -1.283 2.109
H -0.790 -2.516 1.833
H 2.572 0.861 2.033
C -0.636 -1.928 -0.700
H -2.305 -3.084 0.094
H -0.915 2.768 -3.139
H 0.113 -2.667 -0.394
C -0.205 -1.328 -2.033
H 1.412 -0.861 0.758
C -0.848 3.005 -2.083
C 1.342 1.206 0.258
C -0.962 -1.439 1.831
C 2.486 1.063 -0.626
H 4.319 0.788 -1.931
C 3.464 0.913 -1.314
H -1.475 -0.140 0.132
H -0.507 4.027 -1.939
O -0.165 3.091 0.441
H -2.746 -1.919 -1.155
H 0.771 -0.848 -1.964
H -0.156 -2.096 -2.806
H 1.628 2.379 2.178
C -0.689 -0.861 0.385
C 0.388 0.482 2.038
H -0.475 1.150 1.971

Rotational constants (GHz): 0.635, 0.455, 0.385